# Bond dissociation enthalpies of OCCc1ccoc1, computed (isolated molecules, 298.15 K, machine-learned potential, ±0.5 kcal/mol)

bond,radicals formed,bond dissociation enthalpy (kcal/mol)
C-O,[OH] + [CH2]Cc1ccoc1,95.1
C-C,[CH2]O + [CH2]c1ccoc1,76.1
C-C,[CH2]CO + [c]1ccoc1,110.6
O-H,[O]CCc1ccoc1 + [H],105.5
C-H,O[CH]Cc1ccoc1 + [H],94.5
C-H,OC[CH]c1ccoc1 + [H],89.6
C-H,OCCc1[c]coc1 + [H],119.7
C-H,OCCc1c[c]oc1 + [H],119.1
C-H,OCCc1[c]occ1 + [H],119.9